## Computed electron affinities of radicals (gas phase, 298.15 K, machine-learned potential, ±0.02 eV)

radical	anion	electron affinity (eV)
C#CC1([O])CCCCC1	C#CC1([O-])CCCCC1	2.330
[C]#CC1(O)CCCCC1	[C-]#CC1(O)CCCCC1	3.305